Calculated bond dissociation enthalpy by substituent (gas phase, 298.15 K, machine-learned potential, ±0.02 eV)

substituent	molecule	product	bond dissociation enthalpy (eV)
chloro	Nc1cccc(Cl)n1	Nc1cc[c]c(Cl)n1 + [H]	5.026
methoxy	COc1cccc(N)n1	COc1[c]ccc(N)n1 + [H]	5.032
nitro	Nc1cccc([N+](=O)[O-])n1	Nc1cc[c]c([N+](=O)[O-])n1 + [H]	5.053
vinyl	C=Cc1cccc(N)n1	C=Cc1[c]ccc(N)n1 + [H]	4.958
hydroxy	Nc1cccc(O)n1	Nc1cc[c]c(O)n1 + [H]	5.040
methylthio	CSc1cccc(N)n1	CSc1[c]ccc(N)n1 + [H]	4.986
ethyl	CCc1cccc(N)n1	CCc1[c]ccc(N)n1 + [H]	4.949
cyclopropyl	Nc1cccc(C2CC2)n1	Nc1cc[c]c(C2CC2)n1 + [H]	4.882